Conformers, calculated (gas phase, atoms numbered as in the SMILES, hydrogens last, ±0.4 kJ/mol)

COC(=O)c1cnc(C(=O)O)cn1

| conformer | shape | energy above the lowest (kJ/mol) |
| --- | --- | --- |
| 1 | C1-O2-C3-O4 0°; O2-C3-C5-C6 180°; N7-C8-C9-O10 -180°; C8-C9-O11-H18 0°; hydrogen bond O11-H···N7 2.03 Å | 0.0 |
| 2 | C1-O2-C3-O4 0°; O2-C3-C5-C6 1°; N7-C8-C9-O10 180°; C8-C9-O11-H18 0°; hydrogen bond O11-H···N7 2.03 Å | 5.1 |
| 3 | C1-O2-C3-O4 0°; O2-C3-C5-C6 -179°; N7-C8-C9-O10 -179°; C8-C9-O11-H18 -180° | 10.2 |
| 4 | C1-O2-C3-O4 0°; O2-C3-C5-C6 -1°; N7-C8-C9-O10 -180°; C8-C9-O11-H18 -180° | 14.8 |
| 5 | C1-O2-C3-O4 0°; O2-C3-C5-C6 180°; N7-C8-C9-O10 0°; C8-C9-O11-H18 -180° | 14.8 |

COC(=O)c1cccc(C(=O)COC(C)=O)c1

| conformer | shape | energy above the lowest (kJ/mol) |
| --- | --- | --- |
| 1 | C1-O2-C3-O4 0°; O2-C3-C5-C6 1°; C8-C9-C10-O11 3°; C9-C10-C12-O13 180°; C10-C12-O13-C14 -74° | 0.0 |
| 2 | C1-O2-C3-O4 0°; O2-C3-C5-C6 -178°; C8-C9-C10-O11 3°; C9-C10-C12-O13 180°; C10-C12-O13-C14 -75° | 0.8 |
| 3 | C1-O2-C3-O4 0°; O2-C3-C5-C6 179°; C8-C9-C10-O11 178°; C9-C10-C12-O13 180°; C10-C12-O13-C14 74° | 2.3 |
| 4 | C1-O2-C3-O4 0°; O2-C3-C5-C6 0°; C8-C9-C10-O11 -179°; C9-C10-C12-O13 -179°; C10-C12-O13-C14 -74° | 4.6 |
| 5 | C1-O2-C3-O4 -1°; O2-C3-C5-C6 179°; C8-C9-C10-O11 25°; C9-C10-C12-O13 30°; C10-C12-O13-C14 60° | 5.5 |